## Bond dissociation enthalpies (calculated, gas phase, 298.15 K, machine-learned potential, ±1.8 kJ/mol)

### C#CC(C)N=[N+]=[N-]

bond: radicals formed; bond dissociation enthalpy (kJ/mol)
C-H: [C]#CC(C)N=[N+]=[N-] + [H]; 559
C-C: [C]#C + C[CH]N=[N+]=[N-]; 473
C-H: C#CC([CH2])N=[N+]=[N-] + [H]; 433
C-H: C#C[C](C)N=[N+]=[N-] + [H]; 335
C-C: C#C[CH]N=[N+]=[N-] + [CH3]; 302
C-N: C#C[CH]C + [N]=[N+]=[N-]; 248

### C=CC(C)N=[N+]=[N-]

C-H: [CH]=CC(C)N=[N+]=[N-] + [H]; 468
C-H: C=[C]C(C)N=[N+]=[N-] + [H]; 457
C-H: [CH2]C(C=C)N=[N+]=[N-] + [H]; 432
C-C: [CH]=C + C[CH]N=[N+]=[N-]; 384
C-H: C=C[C](C)N=[N+]=[N-] + [H]; 328
C-C: C=C[CH]N=[N+]=[N-] + [CH3]; 297
C-N: C=C[CH]C + [N]=[N+]=[N-]; 244

### C=CCCCN=[N+]=[N-]

C-H: [CH]=CCCCN=[N+]=[N-] + [H]; 466
C-H: C=[C]CCCN=[N+]=[N-] + [H]; 450
C-C: [CH]=C + [CH2]CCN=[N+]=[N-]; 423
C-H: C=CC[CH]CN=[N+]=[N-] + [H]; 419
C-H: C=CCC[CH]N=[N+]=[N-] + [H]; 382
C-H: C=C[CH]CCN=[N+]=[N-] + [H]; 360
C-C: [CH2]CC=C + [CH2]N=[N+]=[N-]; 344
C-C: [CH2]C=C + [CH2]CN=[N+]=[N-]; 319
C-N: [CH2]CCC=C + [N]=[N+]=[N-]; 306